Calculated positions (bohr), displacements from the relaxed shape (bohr), forces (hartree/bohr, ±0.00018) and work on the way back, half of force times distance (hartree), distorted molecules. Atoms in the order of the SMILES, hydrogens last

# C=C[C@@H](CC(=O)O)C[C@H](C=C)COC

atom x y z dx dy dz Fx Fy Fz work
C1 3.941 -0.888 -5.518 -0.258 -0.213 -0.080 -0.0296 0.0680 0.0456 0.0052
C2 3.610 -1.345 -3.005 -0.234 -0.048 0.018 0.0327 -0.0596 0.0233 0.0022
C3 2.256 0.102 -0.722 -0.104 -0.060 0.367 -0.1300 -0.0290 -0.4023 0.0662
C4 1.673 2.913 -2.101 0.130 0.155 -0.081 -0.0532 -0.1507 -0.0527 0.0130
C5 3.439 4.646 -2.596 -0.315 0.159 -0.124 0.2011 -0.0305 0.1051 0.0406
O6 5.502 4.546 -1.244 -0.108 -0.074 -0.077 -0.0651 0.0220 -0.0420 -0.0043
O7 3.285 5.965 -4.505 -0.125 -0.018 0.007 -0.0770 0.0316 -0.0813 -0.0042
C8 0.126 -1.275 -0.043 0.042 0.158 0.222 -0.0755 -0.1100 -0.0722 0.0183
C9 -1.341 -0.381 2.054 0.040 0.018 0.049 -0.0403 0.0028 0.0459 -0.0003
C10 0.404 -0.074 4.250 0.119 0.075 -0.032 0.0004 -0.0073 0.0827 0.0016
C11 0.598 2.023 5.773 -0.057 0.036 0.213 0.0027 -0.0174 -0.0581 0.0066
C12 -3.635 -2.308 2.694 -0.039 -0.181 0.071 -0.0271 0.1144 -0.0141 0.0103
O13 -5.324 -2.025 0.447 -0.099 0.213 -0.075 -0.0163 -0.0747 0.0503 0.0090
C14 -7.577 -4.057 0.951 -0.272 -0.225 -0.032 0.0396 0.0644 0.0091 0.0128
H15 5.274 -1.949 -6.603 0.000 -0.060 0.074 -0.0047 -0.0058 -0.0088 0.0002
H16 3.146 1.096 -6.103 -0.305 0.053 0.152 0.0208 -0.0439 -0.0039 0.0046
H17 4.458 -3.380 -2.412 -0.192 -0.328 -0.074 -0.0187 0.0486 -0.0071 0.0059
H18 3.134 0.482 0.505 -0.452 0.031 -0.044 0.2418 0.0901 0.2992 0.0598
H19 0.194 2.820 -3.532 -0.195 0.190 0.187 0.0063 -0.0118 -0.0104 0.0027
H20 0.676 3.588 -0.813 0.276 -0.098 -0.237 -0.0921 0.0687 0.1263 0.0310
H21 4.697 6.893 -4.771 -0.183 -0.169 -0.173 0.0601 0.0383 -0.0049 0.0083
H22 0.511 -3.462 0.262 -0.247 -0.133 0.045 0.0057 0.0416 -0.0022 0.0035
H23 -1.030 -1.463 -1.919 0.177 0.193 -0.063 0.0066 0.0040 0.0361 0.0002
H24 -2.100 1.492 1.557 0.074 0.039 0.004 -0.0049 -0.0046 0.0073 0.0003
H25 1.261 -1.768 5.385 0.015 0.092 0.496 -0.0136 0.0194 -0.0390 0.0089
H26 2.050 1.914 7.220 0.168 -0.142 0.030 -0.0108 0.0122 0.0035 0.0017
H27 -0.228 3.733 4.885 0.033 0.004 -0.115 0.0089 -0.0033 0.0224 0.0011
H28 -2.811 -3.935 3.373 0.091 0.094 0.281 0.0126 -0.0563 -0.0096 0.0034
H29 -4.794 -1.645 4.407 -0.181 -0.242 0.129 0.0177 -0.0003 -0.0226 0.0030
H30 -8.699 -3.295 2.538 -0.293 -0.123 -0.068 0.0030 0.0006 -0.0103 0.0001
H31 -8.581 -3.951 -0.814 -0.092 -0.148 -0.122 -0.0019 -0.0128 -0.0015 -0.0011
H32 -6.712 -5.767 1.647 -0.022 0.004 0.296 0.0008 -0.0088 -0.0139 0.0021

Sum of the work: 0.3127 hartree. Energy above the relaxed shape: 0.2903 hartree

# COC/C=N\C(=O)CBr

atom x y z dx dy dz Fx Fy Fz work
C1 -1.210 2.831 2.327 -0.044 0.027 0.047 0.0298 -0.0196 0.0103 0.0007
O2 -0.938 1.782 -0.106 0.024 0.034 0.072 -0.0097 -0.0085 -0.0166 0.0009
C3 -3.003 0.238 -0.796 -0.016 0.070 0.038 0.0289 -0.0289 -0.0237 0.0017
C4 -2.022 -2.297 -2.085 -0.025 -0.075 -0.062 0.0614 0.0365 0.0563 0.0039
N5 0.213 -3.224 -1.618 0.050 -0.049 0.006 -0.0430 0.0100 -0.0066 0.0013
C6 1.807 -2.128 0.226 -0.014 -0.009 0.055 0.0125 0.0137 -0.0406 0.0013
O7 1.655 -2.494 2.422 0.045 0.035 0.024 -0.0084 -0.0091 0.0339 -0.0001
C8 4.007 -0.779 -1.061 -0.026 0.031 0.019 0.0176 -0.0215 -0.0044 0.0006
Br9 6.110 1.050 1.292 0.060 0.005 -0.010 -0.0028 -0.0007 -0.0007 0.0001
H10 -2.814 4.023 2.422 0.014 0.006 -0.002 -0.0183 0.0111 0.0041 0.0001
H11 -1.248 1.255 3.715 0.006 -0.053 0.016 -0.0041 0.0120 -0.0036 0.0004
H12 0.518 3.920 2.661 -0.012 0.003 0.078 -0.0057 -0.0013 0.0002 0.0000
H13 -4.234 1.118 -2.150 0.014 0.000 0.016 -0.0056 0.0103 -0.0060 0.0001
H14 -4.075 -0.305 0.811 0.033 0.052 -0.015 -0.0119 -0.0050 0.0174 0.0005
H15 -3.209 -3.239 -3.317 0.045 -0.031 -0.003 -0.0226 -0.0185 -0.0259 0.0002
H16 3.345 0.543 -2.458 -0.011 0.034 0.037 -0.0022 0.0025 -0.0034 0.0000
H17 5.267 -2.241 -1.974 0.024 -0.027 -0.009 -0.0157 0.0170 0.0092 0.0005

Sum of the work: 0.0120 hartree. Energy above the relaxed shape: 0.0122 hartree